# Computed conformers (isolated molecules, atoms numbered as in the SMILES, hydrogens last, ±0.1 kcal/mol)

## C[S@](=O)[C@@H](O)/C=C/c1ccco1

| conformer | shape | ΔE (kcal/mol) |
| --- | --- | --- |
| 1 | C1-S2-C4-O5 75°; S2-C4-O5-H17 31°; S2-C4-C6-C7 -113°; C6-C7-C8-C9 179°; hydrogen bond O5-H···O3 1.92 Å | 0.00 |
| 2 | C1-S2-C4-O5 156°; S2-C4-O5-H17 -42°; S2-C4-C6-C7 109°; C6-C7-C8-C9 -178°; hydrogen bond O5-H···O3 2.11 Å | 0.83 |
| 3 | C1-S2-C4-O5 160°; S2-C4-O5-H17 -45°; S2-C4-C6-C7 -105°; C6-C7-C8-C9 178°; hydrogen bond O5-H···O3 2.17 Å | 0.95 |
| 4 | C1-S2-C4-O5 72°; S2-C4-O5-H17 34°; S2-C4-C6-C7 117°; C6-C7-C8-C9 -179°; hydrogen bond O5-H···O3 1.97 Å | 1.15 |
| 5 | C1-S2-C4-O5 74°; S2-C4-O5-H17 33°; S2-C4-C6-C7 -116°; C6-C7-C8-C9 -14°; hydrogen bond O5-H···O3 1.95 Å | 1.70 |

## C[S@](=O)/C=C/[C@H](O)Br

| conformer | shape | ΔE (kcal/mol) |
| --- | --- | --- |
| 1 | C1-S2-C4-C5 120°; C4-C5-C6-O7 3°; C5-C6-O7-H15 -180° | 0.00 |
| 2 | C1-S2-C4-C5 116°; C4-C5-C6-O7 -135°; C5-C6-O7-H15 -179° | 1.32 |
| 3 | C1-S2-C4-C5 -119°; C4-C5-C6-O7 1°; C5-C6-O7-H15 176° | 1.91 |
| 4 | C1-S2-C4-C5 -118°; C4-C5-C6-O7 -128°; C5-C6-O7-H15 -179° | 2.99 |